**Proton affinities, calculated (isolated molecules, 298.15 K, machine-learned potential, ±2 kJ/mol)**

**COC(=O)CC(=O)CP(C)C**

ion formed	atom	proton affinity (kJ/mol)
COC(=O)CC(=O)C[PH+](C)C	P	970
COC(=O)CC(=[OH+])CP(C)C	O	896
COC(=[OH+])CC(=O)CP(C)C	O	895

**COC(=O)CC(=O)C[N+](=O)[O-]**

ion formed	atom	proton affinity (kJ/mol)
COC(=[OH+])CC(=O)C[N+](=O)[O-]	O	833

**COC(=O)CC(=O)C[Si](C)(C)C**

ion formed	atom	proton affinity (kJ/mol)
COC(=O)CC(=[OH+])C[Si](C)(C)C	O	916

**COCC(=O)CC#N**

ion formed	atom	proton affinity (kJ/mol)
COCC(=O)CC#[NH+]	N	801
COCC(=[OH+])CC#N	O	795
C[OH+]CC(=O)CC#N	O	794